Relaxed molecules: calculated positions (Å); atoms in the order of the SMILES, hydrogens last

## CC(=O)O[C@H]1C(=O)N[C@H]1c1cccs1

Double bonds: C2=O3, C6=O7
Aromatic bonds: C10:C11, C10:S14, C11:C12, C12:C13, C13:S14

Positions:
C1 1.170 -0.071 2.695
C2 -0.141 -0.076 1.978
O3 -0.970 -0.947 2.006
O4 -0.288 1.052 1.239
C5 -1.454 1.074 0.455
C6 -1.582 2.333 -0.423
O7 -1.644 3.513 -0.231
N8 -1.634 1.557 -1.552
C9 -1.410 0.271 -0.888
C10 -0.121 -0.398 -1.216
C11 0.221 -1.703 -0.988
C12 1.561 -1.992 -1.362
C13 2.206 -0.898 -1.865
S14 1.197 0.484 -1.882
H15 1.210 -0.910 3.381
H16 1.305 0.868 3.224
H17 1.966 -0.158 1.956
H18 -2.339 0.859 1.050
H19 -1.785 1.794 -2.518
H20 -2.237 -0.431 -0.987
H21 -0.462 -2.420 -0.556
H22 2.018 -2.965 -1.272
H23 3.212 -0.834 -2.242

## C/N=C(/N)CCCO

Double bond: N2=C3

Positions:
C1 -1.099 1.261 1.798
N2 -1.526 0.073 1.090
C3 -1.088 -0.154 -0.082
N4 -1.420 -1.379 -0.681
C5 -0.128 0.676 -0.899
C6 1.321 0.556 -0.404
C7 1.741 -0.876 -0.103
O8 1.534 -1.749 -1.199
H9 -1.952 1.671 2.336
H10 -0.683 2.047 1.161
H11 -0.347 0.993 2.542
H12 -1.655 -1.302 -1.658
H13 -2.137 -1.859 -0.156
H14 -0.433 1.721 -0.888
H15 -0.172 0.340 -1.935
H16 1.454 1.147 0.505
H17 1.980 0.975 -1.164
H18 1.206 -1.241 0.779
H19 2.805 -0.901 0.125
H20 0.604 -2.000 -1.167